## Bond lengths and angles (computed, isolated molecules, atoms numbered as in the SMILES, hydrogens last)

### [SiH3]Cc1cccc(-c2cccs2)c1

bond: length (Å)
Si1-C2: 1.879
C2-C3: 1.502
C3:C4: 1.395
C4:C5: 1.390
C5:C6: 1.387
C6:C7: 1.398
C7-C8: 1.466
C8:C9: 1.372
C9:C10: 1.419
C10:C11: 1.366
C11:S12: 1.711
C7:C13: 1.396
C13:C3: 1.394
S12:C8: 1.724
Si1-H14: 1.476
Si1-H15: 1.476
Si1-H16: 1.478
C2-H17: 1.091
C2-H18: 1.091
C4-H19: 1.082
C5-H20: 1.081
C6-H21: 1.081
C9-H22: 1.079
C10-H23: 1.079
C11-H24: 1.076
C13-H25: 1.084

angle: value (degrees)
Si1-C2-C3: 110.8
C2-C3-C4: 121.0
C2-C3-C13: 120.4
C4-C3-C13: 118.6
C3-C4-C5: 120.4
C4-C5-C6: 120.5
C5-C6-C7: 120.1
C6-C7-C8: 120.1
C6-C7-C13: 118.8
C8-C7-C13: 121.1
C7-C8-C9: 128.2
C7-C8-S12: 121.4
C9-C8-S12: 110.4
C8-C9-C10: 113.2

### C=C[C@H](CC(=O)O)C[C@H](C=C)C(C)=O

bond: length (Å)
C1=C2: 1.333
C2-C3: 1.501
C3-C4: 1.544
C4-C5: 1.504
C5=O6: 1.203
C5-O7: 1.351
C3-C8: 1.533
C8-C9: 1.527
C9-C10: 1.505
C10=C11: 1.332
C9-C12: 1.531
C12-C13: 1.503
C12=O14: 1.211
C1-H15: 1.083
C1-H16: 1.081
C2-H17: 1.083
C3-H18: 1.094
C4-H19: 1.088
C4-H20: 1.090
O7-H21: 0.966
C8-H22: 1.092
C8-H23: 1.092
C9-H24: 1.094
C10-H25: 1.085
C11-H26: 1.080
C11-H27: 1.083
C13-H28: 1.091
C13-H29: 1.090
C13-H30: 1.085

angle: value (degrees)
C1-C2-C3: 123.3
C2-C3-C4: 112.5
C2-C3-C8: 112.5
C4-C3-C8: 110.5
C3-C4-C5: 113.4
C4-C5-O6: 125.3
C4-C5-O7: 112.4
O6-C5-O7: 122.2
C3-C8-C9: 113.0
C8-C9-C10: 111.1
C8-C9-C12: 112.1
C10-C9-C12: 106.1
C9-C10-C11: 124.5
C9-C12-C13: 116.1

### O=S(=O)(Nc1cccnc1)[C@H]1C[C@@H]2CCCCCC[C@@H]2C1

bond: length (Å)
O1=S2: 1.426
S2=O3: 1.428
S2-N4: 1.654
N4-C5: 1.414
C5:C6: 1.392
C6:C7: 1.387
C7:C8: 1.390
C8:N9: 1.335
N9:C10: 1.331
S2-C11: 1.774
C11-C12: 1.544
C12-C13: 1.541
C13-C14: 1.521
C14-C15: 1.524
C15-C16: 1.531
C16-C17: 1.537
C17-C18: 1.530
C18-C19: 1.530
C19-C20: 1.537
C20-C21: 1.533
C10:C5: 1.395
C21-C11: 1.532
C20-C13: 1.543
N4-H22: 1.011
C6-H23: 1.079
C7-H24: 1.080
C8-H25: 1.081
C10-H26: 1.085
C11-H27: 1.090
C12-H28: 1.089
C12-H29: 1.090
C13-H30: 1.095
C14-H31: 1.093
C14-H32: 1.093
C15-H33: 1.093
C15-H34: 1.093
C16-H35: 1.091
C16-H36: 1.090
C17-H37: 1.091
C17-H38: 1.093
C18-H39: 1.095
C18-H40: 1.093
C19-H41: 1.094
C19-H42: 1.093
C20-H43: 1.090
C21-H44: 1.092
C21-H45: 1.090

angle: value (degrees)
O1-S2-O3: 121.1
O1-S2-N4: 107.8
O1-S2-C11: 107.7
O3-S2-N4: 104.6
O3-S2-C11: 109.3
N4-S2-C11: 105.0
S2-N4-C5: 121.7
N4-C5-C6: 122.3
N4-C5-C10: 119.2
C6-C5-C10: 118.5
C5-C6-C7: 117.8
C6-C7-C8: 119.5
C7-C8-N9: 123.1
C8-N9-C10: 117.3

### O=S(=O)(Nc1cccnc1)[C@@H]1C[C@@H]2CCCCCC[C@@H]2C1

bond: length (Å)
O1=S2: 1.427
S2=O3: 1.427
S2-N4: 1.650
N4-C5: 1.414
C5:C6: 1.392
C6:C7: 1.387
C7:C8: 1.390
C8:N9: 1.335
N9:C10: 1.331
S2-C11: 1.776
C11-C12: 1.525
C12-C13: 1.548
C13-C14: 1.534
C14-C15: 1.528
C15-C16: 1.526
C16-C17: 1.535
C17-C18: 1.524
C18-C19: 1.524
C19-C20: 1.526
C20-C21: 1.532
C10:C5: 1.394
C21-C11: 1.525
C20-C13: 1.568
N4-H22: 1.010
C6-H23: 1.079
C7-H24: 1.080
C8-H25: 1.082
C10-H26: 1.085
C11-H27: 1.092
C12-H28: 1.093
C12-H29: 1.089
C13-H30: 1.092
C14-H31: 1.094
C14-H32: 1.094
C15-H33: 1.095
C15-H34: 1.093
C16-H35: 1.094
C16-H36: 1.091
C17-H37: 1.093
C17-H38: 1.091
C18-H39: 1.093
C18-H40: 1.093
C19-H41: 1.093
C19-H42: 1.092
C20-H43: 1.095
C21-H44: 1.088
C21-H45: 1.094

angle: value (degrees)
O1-S2-O3: 121.5
O1-S2-N4: 104.5
O1-S2-C11: 107.7
O3-S2-N4: 107.3
O3-S2-C11: 108.1
N4-S2-C11: 106.8
S2-N4-C5: 124.0
N4-C5-C6: 122.2
N4-C5-C10: 119.2
C6-C5-C10: 118.5
C5-C6-C7: 117.8
C6-C7-C8: 119.5
C7-C8-N9: 123.1
C8-N9-C10: 117.2

### COCOP(OC)OC

bond: length (Å)
C1-O2: 1.419
O2-C3: 1.384
C3-O4: 1.419
O4-P5: 1.631
P5-O6: 1.606
O6-C7: 1.431
P5-O8: 1.632
O8-C9: 1.426
C1-H10: 1.089
C1-H11: 1.085
C1-H12: 1.094
C3-H13: 1.092
C3-H14: 1.089
C7-H15: 1.085
C7-H16: 1.087
C7-H17: 1.088
C9-H18: 1.091
C9-H19: 1.090
C9-H20: 1.086

angle: value (degrees)
C1-O2-C3: 112.8
O2-C3-O4: 112.9
C3-O4-P5: 117.2
O4-P5-O6: 99.2
O4-P5-O8: 95.8
O6-P5-O8: 102.3
P5-O6-C7: 121.8
P5-O8-C9: 115.9

### C#CC[C@](CC(=O)Nc1cnno1)(CS(N)(=O)=O)c1nc[nH]n1

bond: length (Å)
C1#C2: 1.205
C2-C3: 1.460
C3-C4: 1.545
C4-C5: 1.547
C5-C6: 1.514
C6=O7: 1.212
C6-N8: 1.378
N8-C9: 1.370
C9:C10: 1.363
C10:N11: 1.373
N11:N12: 1.245
N12:O13: 1.475
C4-C14: 1.548
C14-S15: 1.781
S15-N16: 1.638
S15=O17: 1.427
S15=O18: 1.429
C4-C19: 1.504
C19:N20: 1.364
N20:C21: 1.318
C21:N22: 1.337
N22:N23: 1.350
O13:C9: 1.325
N23:C19: 1.322
C1-H24: 1.062
C3-H25: 1.086
C3-H26: 1.091
C5-H27: 1.089
C5-H28: 1.089
N8-H29: 1.013
C10-H30: 1.070
C14-H31: 1.091
C14-H32: 1.089
N16-H33: 1.009
N16-H34: 1.011
C21-H35: 1.076
N22-H36: 1.004

angle: value (degrees)
C1-C2-C3: 178.7
C2-C3-C4: 112.7
C3-C4-C5: 110.1
C3-C4-C14: 111.9
C3-C4-C19: 109.5
C5-C4-C14: 104.8
C5-C4-C19: 110.6
C14-C4-C19: 109.9
C4-C5-C6: 114.0
C5-C6-O7: 123.7
C5-C6-N8: 114.0
O7-C6-N8: 122.3
C6-N8-C9: 123.0
N8-C9-C10: 134.0